## Computed electron affinities of radicals (isolated molecules, 298.15 K, ±0.5 kcal/mol)

radical	anion	electron affinity (kcal/mol)
[CH2]C(=O)NC1CC1C	[CH2-]C(=O)NC1CC1C	37.1
CC(=O)[N]C1CC1C	CC(=O)[N-]C1CC1C	54.9
CC(C)C(=O)[CH]C(=O)O	CC(C)C(=O)[CH-]C(=O)O	75.3
CC(C)C(=O)CC([O])=O	CC(C)C(=O)CC(=O)[O-]	89.4